**Enthalpies of isomers of C6H9NO2 (computed, isolated molecules, 298.15 K, ±0.19 kcal/mol)**

isomer: relative enthalpy (kcal/mol)
NCC(=O)/C=C/[C@H]1CO1: 0.0
NCC(=O)/C=C\[C@H]1CO1: 0.9